Computed reaction thermochemistry (gas phase, 298.15 K, ±2 to 4 kJ/mol)

| reaction | type | ΔH (kJ/mol) | Gibbs energy of reaction (kJ/mol) |
| --- | --- | --- | --- |
| O=Cc1c[nH]c([N+](=O)[O-])n1 + methanol, CO -> COC(O)c1c[nH]c([N+](=O)[O-])n1 | addition of methanol to the carbonyl group | -40 | 14 |
| O=Cc1c[nH]c([N+](=O)[O-])n1 + nitric acid, O[N+](=O)[O-] -> O=Cc1nc([N+](=O)[O-])[nH]c1[N+](=O)[O-] + water, O | nitration of the aromatic ring with nitric acid | -73 | -69 |
| O=[N+]([O-])c1ccnc(F)c1 + chlorine, ClCl -> O=[N+]([O-])c1cc(F)nc(Cl)c1 + hydrogen chloride, Cl | chlorination of the aromatic ring | -119 | -116 |
| O=[N+]([O-])c1ccnc(F)c1 + chlorine, ClCl -> O=[N+]([O-])c1cc(F)ncc1Cl + hydrogen chloride, Cl | chlorination of the aromatic ring | -88 | -86 |
| COCC(C)(C)Cc1ccccc1 + nitric acid, O[N+](=O)[O-] -> COCC(C)(C)Cc1cccc([N+](=O)[O-])c1 + water, O | nitration of the aromatic ring with nitric acid | -133 | -126 |
| COCC(C)(C)Cc1ccccc1 + nitric acid, O[N+](=O)[O-] -> COCC(C)(C)Cc1ccccc1[N+](=O)[O-] + water, O | nitration of the aromatic ring with nitric acid | -117 | -106 |
| NC(=O)C(C(=O)O)C(=O)O + methylamine, CN -> CNC(=O)C(C(N)=O)C(=O)O + water, O | condensation of the acid with methylamine | -41 | -38 |
| NC(=O)C(C(=O)O)C(=O)O + chlorine, ClCl -> NC(=O)C(Cl)(C(=O)O)C(=O)O + hydrogen chloride, Cl | chlorination of a saturated carbon | -79 | -76 |
| O=C(OC1CCNCO1)c1cccc2ccccc12 + methane, C -> 1-methylnaphthalene, Cc1cccc2ccccc12 + O=COC1CCNCO1 | exchange of groups with methane | 32 | 20 |
| O=C(OC1CCNCO1)c1cccc2ccccc12 + chlorine, ClCl -> O=C(OC1CCNC(Cl)O1)c1cccc2ccccc12 + hydrogen chloride, Cl | chlorination of a saturated carbon | -128 | -125 |
| Clc1ccc(N2CCCO2)cc1 + nitric acid, O[N+](=O)[O-] -> O=[N+]([O-])c1cc(N2CCCO2)ccc1Cl + water, O | nitration of the aromatic ring with nitric acid | -100 | -94 |
| Clc1ccc(N2CCCO2)cc1 + nitric acid, O[N+](=O)[O-] -> O=[N+]([O-])c1cc(Cl)ccc1N1CCCO1 + water, O | nitration of the aromatic ring with nitric acid | -99 | -94 |
| CON1C=CCC1 + water, O -> CON1CCCC1O | addition of water to the C=C bond | -58 | -11 |
| CON1C=CCC1 + chlorine, ClCl -> CON1C=CC(Cl)C1 + hydrogen chloride, Cl | chlorination of a saturated carbon | -126 | -124 |
| C=CC(N)C(=O)O + hydrogen bromide, Br -> NC(CCBr)C(=O)O | addition of hydrogen bromide to the C=C bond | -79 | -36 |
| C=CC(N)C(=O)O + hydrogen, [H][H] -> CCC(N)C(=O)O | hydrogenation of the C=C bond | -132 | -99 |